# Calculated electron affinities of radicals (isolated molecules, 298.15 K, ±0.5 kcal/mol)

radical: anion; electron affinity (kcal/mol)
- [C]#CCC=COC(C=C)C1CO1: [C-]#CCC=COC(C=C)C1CO1; 74.8
- CC(CN)C[CH]C=O: CC(CN)C[CH-]C=O; 47.0
- [CH2]S(=O)(=O)c1nccc(Br)n1: [CH2-]S(=O)(=O)c1nccc(Br)n1; 59.1